Computed vibrations of C=CC(C=C)OC(=O)CC(F)F, C8H10F2O2 (gas phase, harmonic)

Harmonic vibrations (cm^-1): 20, 42, 58, 78, 93, 108, 124, 198, 250, 316, 349, 353, 384, 423, 492, 564, 588, 611, 669, 698, 748, 910, 911, 946, 951, 961, 993, 1014, 1017, 1042, 1082, 1112, 1129, 1155, 1175, 1222, 1263, 1306, 1317, 1325, 1346, 1376, 1408, 1449, 1454, 1463, 1464, 1691, 1697, 1795, 3078, 3082, 3132, 3149, 3149, 3161, 3166, 3173, 3245, 3258
Zero-point energy: 106.8 kcal/mol
Entropy at 298.15 K (vibrations below 60 cm^-1 counted as 60): 477.1 J/(mol K)
Rotational constants (GHz): 1.616, 0.454, 0.391